Enthalpies of isomers, calculated (gas phase, 298.15 K):

**C9H16N4O3S2 (±0.3 kcal/mol)**

isomer,enthalpy above the lowest of these (kcal/mol)
NS(=O)(=O)[C@H]1C[C@H](CCO)C[C@H]1Nc1ncsn1,1.4
NS(=O)(=O)[C@H]1C[C@@H](CCO)C[C@H]1Nc1ncsn1,1.3
NS(=O)(=O)[C@H]1C[C@H](CCO)C[C@@H]1Nc1ncsn1,0.5
NS(=O)(=O)[C@H]1C[C@@H](CCO)C[C@@H]1Nc1ncsn1,0.0

**C9H16O2 (±0.5 kcal/mol)**

isomer,enthalpy above the lowest of these (kcal/mol)
COC[C@H]1CCC=C[C@H]1CO,30.4
CC(C)(C)/C=C/CCC(=O)O,0.0

**C11H14O2S (±0.2 kcal/mol)**

isomer,enthalpy above the lowest of these (kcal/mol)
CS(=O)(=O)[C@H]1CC[C@H]1c1ccccc1,2.0
CS(=O)(=O)[C@H]1CC[C@@H]1c1ccccc1,0.0

**C6H6F3NO3 (±0.6 kcal/mol)**

isomer,enthalpy above the lowest of these (kcal/mol)
COCc1cc(OC(F)(F)F)on1,63.3
CC(=O)C[C@](O)(C#N)OC(F)(F)F,19.6
CC(=O)CC(=O)/N=C/OC(F)(F)F,18.0
CC(=O)NC(=O)CC(=O)C(F)(F)F,0.0